Computed effects of one substituent (gas phase, 298.15 K, machine-learned potential, ±1.8 kJ/mol)

Bond dissociation enthalpy

substituent: molecule, product, bond dissociation enthalpy (kJ/mol)
2-furyl: COOCc1ccco1, CO[O] + [CH2]c1ccco1, 221
ethynyl: C#CCOOC, C#C[CH2] + CO[O], 230
4-cyanophenyl: COOCc1ccc(C#N)cc1, CO[O] + [CH2]c1ccc(C#N)cc1, 232
4-methylphenyl: COOCc1ccc(C)cc1, CO[O] + [CH2]c1ccc(C)cc1, 236
phenyl: COOCc1ccccc1, CO[O] + [CH2]c1ccccc1, 237
4-methoxyphenyl: COOCc1ccc(OC)cc1, CO[O] + [CH2]c1ccc(OC)cc1, 237
H: COOC, [CH3] + CO[O], 279
trifluoromethyl: COOCC(F)(F)F, CO[O] + [CH2]C(F)(F)F, 283
chloromethyl: COOCCCl, CO[O] + [CH2]CCl, 285
methylsulfonyl: COOCS(C)(=O)=O, CO[O] + [CH2]S(C)(=O)=O, 286
allyl: C=CCCOOC, [CH2]CC=C + CO[O], 289
2-oxopropyl: COOCCC(C)=O, CO[O] + [CH2]CC(C)=O, 289
isopropyl: COOCC(C)C, CO[O] + [CH2]C(C)C, 290
tert-butyl: COOCC(C)(C)C, CO[O] + [CH2]C(C)(C)C, 290
nitro: COOC[N+](=O)[O-], CO[O] + [CH2][N+](=O)[O-], 290
benzyl: COOCCc1ccccc1, CO[O] + [CH2]Cc1ccccc1, 291
2-hydroxyethyl: COOCCCO, CO[O] + [CH2]CCO, 294
hydroxymethyl: COOCCO, CO[O] + [CH2]CO, 294
methoxy: COCOOC, [CH2]OC + CO[O], 299
acetoxy: COOCOC(C)=O, CO[O] + [CH2]OC(C)=O, 300

amino: NCc1nc2ccc(N)cc2[nH]1, NCC1=Nc2ccc(N)cc2[N]1 + [H], 382
methoxy: COc1ccc2nc(CN)[nH]c2c1, COc1ccc2c(c1)[N]C(CN)=N2 + [H], 395
hydroxy: NCc1nc2ccc(O)cc2[nH]1, NCC1=Nc2ccc(O)cc2[N]1 + [H], 398
methylthio: CSc1ccc2nc(CN)[nH]c2c1, CSc1ccc2c(c1)[N]C(CN)=N2 + [H], 399
acetamido: CC(=O)Nc1ccc2nc(CN)[nH]c2c1, CC(=O)Nc1ccc2c(c1)[N]C(CN)=N2 + [H], 406
vinyl: C=Cc1ccc2nc(CN)[nH]c2c1, C=Cc1ccc2c(c1)[N]C(CN)=N2 + [H], 406
ethyl: CCc1ccc2nc(CN)[nH]c2c1, CCc1ccc2c(c1)[N]C(CN)=N2 + [H], 411
isopropyl: CC(C)c1ccc2nc(CN)[nH]c2c1, CC(C)c1ccc2c(c1)[N]C(CN)=N2 + [H], 413
acetoxy: CC(=O)Oc1ccc2nc(CN)[nH]c2c1, CC(=O)Oc1ccc2c(c1)[N]C(CN)=N2 + [H], 414
tert-butyl: CC(C)(C)c1ccc2nc(CN)[nH]c2c1, CC(C)(C)c1ccc2c(c1)[N]C(CN)=N2 + [H], 414
benzyl: NCc1nc2ccc(Cc3ccccc3)cc2[nH]1, NCC1=Nc2ccc(Cc3ccccc3)cc2[N]1 + [H], 415
aminomethyl: NCc1ccc2nc(CN)[nH]c2c1, NCC1=Nc2ccc(CN)cc2[N]1 + [H], 415
methyl: Cc1ccc2nc(CN)[nH]c2c1, Cc1ccc2c(c1)[N]C(CN)=N2 + [H], 415
H: NCc1nc2ccccc2[nH]1, NCC1=Nc2ccccc2[N]1 + [H], 418
ethynyl: C#Cc1ccc2nc(CN)[nH]c2c1, C#Cc1ccc2c(c1)[N]C(CN)=N2 + [H], 423
carbamoyl: NCc1nc2ccc(C(N)=O)cc2[nH]1, NCC1=Nc2ccc(C(N)=O)cc2[N]1 + [H], 424
bromo: NCc1nc2ccc(Br)cc2[nH]1, NCC1=Nc2ccc(Br)cc2[N]1 + [H], 424
trifluoromethyl: NCc1nc2ccc(C(F)(F)F)cc2[nH]1, NCC1=Nc2ccc(C(F)(F)F)cc2[N]1 + [H], 427
methylsulfonyl: CS(=O)(=O)c1ccc2nc(CN)[nH]c2c1, CS(=O)(=O)c1ccc2c(c1)[N]C(CN)=N2 + [H], 431
cyano: N#Cc1ccc2nc(CN)[nH]c2c1, N#Cc1ccc2c(c1)[N]C(CN)=N2 + [H], 432

Proton affinity

substituent: molecule, product, proton affinity (kJ/mol)
H: O=CCC(=O)CF, O=C(CF)CC=[OH+], 810
hydroxymethyl: O=C(CO)CC(=O)CF, O=C(CF)CC(=[OH+])CO, 818
fluoromethyl: O=C(CF)CC(=O)CF, O=C(CF)CC(=[OH+])CF, 818
hydroxy: O=C(O)CC(=O)CF, O=C(CF)CC(O)=[OH+], 827
propargyl: C#CCC(=O)CC(=O)CF, C#CCC(=[OH+])CC(=O)CF, 838
amino: NC(=O)CC(=O)CF, NC(=[OH+])CC(=O)CF, 883